Computed conformers (isolated molecules, atoms numbered as in the SMILES, hydrogens last, machine-learned potential, ±0.004 eV)

**C#Cc1cc(CF)[nH]n1**

conformer	shape	energy above the lowest (eV)
1	C4-C5-C6-F7 179°	0.000
2	C4-C5-C6-F7 0°	0.085

**C#Cc1cc(CN)[nH]n1**

conformer	shape	energy above the lowest (eV)
1	C4-C5-C6-N7 -153°; C5-C6-N7-H14 -168°	0.000
2	C4-C5-C6-N7 -89°; C5-C6-N7-H14 59°	0.098
3	C4-C5-C6-N7 -29°; C5-C6-N7-H14 -65°	0.109